# Bond lengths and angles, computed (gas phase, atoms numbered as in the SMILES, hydrogens last)

## C[Si](C)(C)c1cc(N)ccn1

bond,length (Å)
C1-Si2,1.870
Si2-C3,1.864
Si2-C4,1.864
Si2-C5,1.883
C5:C6,1.391
C6:C7,1.398
C7-N8,1.384
C7:C9,1.393
C9:C10,1.387
C10:N11,1.333
N11:C5,1.353

angle,value (degrees)
C1-Si2-C3,110.5
C1-Si2-C4,110.5
C1-Si2-C5,109.4
C3-Si2-C4,110.3
C3-Si2-C5,108.2
C4-Si2-C5,107.9
Si2-C5-C6,124.0
Si2-C5-N11,113.7
C6-C5-N11,122.3
C5-C6-C7,120.2
C6-C7-N8,121.3
C6-C7-C9,117.2
N8-C7-C9,121.4
C7-C9-C10,118.8

## O=C(CCO)CC(=O)[C@@H]1CO1

bond,length (Å)
O1=C2,1.214
C2-C3,1.505
C3-C4,1.517
C4-O5,1.414
C2-C6,1.514
C6-C7,1.516
C7=O8,1.210
C7-C9,1.495
C9-C10,1.469
C10-O11,1.422
O11-C9,1.426

angle,value (degrees)
O1-C2-C3,122.6
O1-C2-C6,119.9
C3-C2-C6,117.5
C2-C3-C4,112.6
C3-C4-O5,112.0
C2-C6-C7,111.0
C6-C7-O8,123.2
C6-C7-C9,116.8
O8-C7-C9,120.0
C7-C9-C10,119.8
C7-C9-O11,116.7
C10-C9-O11,58.8
C9-C10-O11,59.1
C10-O11-C9,62.1

## Cc1ccc([C@@H](O)C(=O)C[S@@](C)=O)cc1

bond,length (Å)
C1-C2,1.502
C2:C3,1.393
C3:C4,1.392
C4:C5,1.391
C5-C6,1.514
C6-O7,1.401
C6-C8,1.527
C8=O9,1.211
C8-C10,1.515
C10-S11,1.822
S11-C12,1.789
S11=O13,1.493
C5:C14,1.395
C14:C15,1.388
C15:C2,1.396

angle,value (degrees)
C1-C2-C3,120.9
C1-C2-C15,120.9
C3-C2-C15,118.1
C2-C3-C4,121.3
C3-C4-C5,120.0
C4-C5-C6,120.9
C4-C5-C14,119.2
C6-C5-C14,119.8
C5-C6-O7,109.5
C5-C6-C8,107.3
O7-C6-C8,112.1
C6-C8-O9,121.9
C6-C8-C10,116.9
O9-C8-C10,121.2

## CC(=O)OCNC(=O)CC(C)C

bond,length (Å)
C1-C2,1.497
C2=O3,1.208
C2-O4,1.344
O4-C5,1.443
C5-N6,1.420
N6-C7,1.371
C7=O8,1.216
C7-C9,1.510
C9-C10,1.531
C10-C11,1.524
C10-C12,1.522

angle,value (degrees)
C1-C2-O3,125.5
C1-C2-O4,111.3
O3-C2-O4,123.2
C2-O4-C5,114.3
O4-C5-N6,112.6
C5-N6-C7,121.1
N6-C7-O8,122.3
N6-C7-C9,115.5
O8-C7-C9,122.3
C7-C9-C10,110.8
C9-C10-C11,111.0
C9-C10-C12,110.0
C11-C10-C12,111.0

## CP(C)C/C=C/Oc1ccccc1

bond,length (Å)
C1-P2,1.837
P2-C3,1.835
P2-C4,1.854
C4-C5,1.492
C5=C6,1.330
C6-O7,1.371
O7-C8,1.371
C8:C9,1.390
C9:C10,1.393
C10:C11,1.388
C11:C12,1.393
C12:C13,1.386
C13:C8,1.392

angle,value (degrees)
C1-P2-C3,99.1
C1-P2-C4,98.4
C3-P2-C4,98.7
P2-C4-C5,111.5
C4-C5-C6,122.8
C5-C6-O7,121.2
C6-O7-C8,117.1
O7-C8-C9,123.1
O7-C8-C13,116.2
C9-C8-C13,120.7
C8-C9-C10,119.1
C9-C10-C11,120.7
C10-C11-C12,119.5
C11-C12-C13,120.5

## C[C@@](CF)(CC(=O)Oc1n[nH]cc1C=O)[C@@H]1CCNCO1

bond,length (Å)
C1-C2,1.530
C2-C3,1.520
C3-F4,1.391
C2-C5,1.550
C5-C6,1.508
C6=O7,1.192
C6-O8,1.388
O8-C9,1.352
C9:N10,1.319
N10:N11,1.354
N11:C12,1.340
C12:C13,1.384
C13-C14,1.458
C14=O15,1.214
C2-C16,1.539
C16-C17,1.527
C17-C18,1.527
C18-N19,1.460
N19-C20,1.430
C20-O21,1.428
C13:C9,1.413
O21-C16,1.424

angle,value (degrees)
C1-C2-C3,107.4
C1-C2-C5,106.7
C1-C2-C16,111.2
C3-C2-C5,111.5
C3-C2-C16,109.9
C5-C2-C16,110.1
C2-C3-F4,110.6
C2-C5-C6,114.6
C5-C6-O7,123.8
C5-C6-O8,118.9
O7-C6-O8,117.1
C6-O8-C9,122.0
O8-C9-N10,122.7
O8-C9-C13,124.3